Geometry (computed, isolated molecules, Å, at the energy minimum)

41
C14H22N2OS2
H -3.0102 -2.2781 4.3967
H 1.7579 4.5320 -0.4957
N -0.0707 3.5843 -0.3253
C -0.5726 1.2187 -1.0012
H 3.0999 2.7421 -1.1517
S 0.3990 -0.8150 1.4633
C 1.9136 1.0456 -0.6121
H -0.4277 4.3282 0.2623
H -0.4772 -1.4701 -0.6533
C 0.6490 0.3012 -1.0640
H 1.9579 1.0571 0.4818
H -0.6514 1.7453 -1.9553
H 2.7869 0.4830 -0.9467
H 0.1049 -4.8559 -0.9347
C 1.3837 3.5478 -0.2118
C 2.0377 2.4945 -1.1071
O 0.2145 -3.9178 -1.0967
C -2.4739 -2.2982 3.4613
C -2.0009 0.7740 -0.6060
S -2.9496 -3.3425 2.1865
N -1.4466 -1.5415 3.2099
H -2.5900 2.8791 -0.7974
H 1.6510 2.5914 -2.1243
H -1.9998 0.0360 0.1937
H -1.4650 -3.1190 0.2435
C -2.2072 2.1992 -0.0370
H 1.0975 -3.5177 0.7463
H 1.7129 3.3564 0.8219
H 0.7908 0.0320 -2.1172
H 2.5322 -1.7102 -0.2483
H -0.3307 1.9607 1.0348
C 1.6000 -2.0257 -0.7188
H 1.7485 -1.9940 -1.8015
C -0.9815 -1.7836 1.9362
C 0.4812 -1.0498 -0.3503
C 1.3232 -3.4566 -0.3226
C -0.6774 2.3275 0.0598
H 2.2037 -4.0698 -0.5255
H -2.7845 2.3019 0.8787
H -2.6640 0.4423 -1.4021
C -1.6653 -2.7350 1.2295

Structure: OCC[C@@H](Sc1cscn1)[C@@H]1CCCN[C@H]2CC[C@H]12

19
C5H7F2N3OS
H -1.0822 -0.6493 2.6623
N 1.6363 1.4180 -0.0922
C -1.0695 -0.2305 1.6530
H -0.9119 -0.4701 -1.0982
H 2.0558 -1.2013 -0.9975
C 0.4789 1.0293 -0.5980
F 1.1171 -0.7217 -2.6823
N 0.2146 3.1773 -1.0086
H -2.9700 0.1711 1.4517
S 1.6917 3.0208 -0.2844
C 1.0497 -1.2090 -1.4168
C -0.0437 -0.9645 0.8177
H -0.3204 -2.0166 0.7597
O -2.3284 -0.3936 1.0196
H -0.8086 0.8299 1.7306
C 0.0561 -0.4054 -0.6034
H 0.9300 -0.8946 1.3070
N -0.3296 2.0072 -1.1142
F 0.6341 -2.4970 -1.5062

Structure: OCC[C@@H](c1nnsn1)C(F)F

41
C11H19BFN5O3S
H 0.4840 -2.1584 -1.5019
H 1.5217 0.3461 1.6178
H 2.4971 -1.0441 -0.0559
C 1.1037 1.4384 -1.4591
N -4.5172 -5.8723 0.3526
H 4.0064 3.8439 0.0910
N -4.3572 -5.2237 1.4821
H 3.2917 3.2045 -1.3931
S -2.3174 -3.1969 -1.0341
O 0.1762 3.1874 1.8763
N -3.5817 -4.2038 1.2001
C 1.5483 -0.6135 -0.3741
C 0.4970 -1.7211 -0.5063
H -0.5672 -0.5235 1.9085
H 2.7511 0.2848 -1.7486
C -3.3089 -4.2974 -0.1271
C 1.1843 1.7863 0.0344
C 3.0819 3.4646 -0.3512
O -0.9538 3.2873 -0.1624
H -0.9510 2.9870 -1.0712
H 3.3246 1.4429 0.2600
C -0.8333 -1.0875 -0.1393
H 0.7029 -2.5133 0.2177
O 2.0539 4.4467 -0.2883
H 1.5680 2.1788 -2.1086
C -0.4873 -0.0538 0.9273
H -5.0785 -6.7043 0.2891
H 2.3292 5.2216 -0.7796
H 2.6082 2.4800 1.4849
B 0.1103 2.8268 0.5618
N -3.8931 -5.3500 -0.6934
H -1.2151 0.7571 0.9001
C 2.6031 2.2511 0.4182
F -1.3244 -0.4044 -1.2683
H -2.8192 -1.4843 0.5766
C -1.9226 -2.0391 0.3055
N 1.7598 0.1363 -1.6228
C 0.9714 0.3925 0.6786
H -0.5237 3.8026 2.1049
H -1.5870 -2.6065 1.1703
H 0.0639 1.3314 -1.7725

Structure: OCC[C@@]1(B(O)O)CN[C@@H]2C[C@@](F)(CSc3nn[nH]n3)C[C@@H]21